Conformers, computed (gas phase, atoms numbered as in the SMILES, hydrogens last, from a machine-learned potential, ±0.4 kJ/mol):

**C#Cc1cnc(Oc2cnncn2)nc1N(C)C**

conformer,shape,ΔE (kJ/mol)
1,N5-C6-O7-C8 -125°; C6-O7-C8-C9 -165°; N14-C15-N16-C17 155°,0.0
2,N5-C6-O7-C8 83°; C6-O7-C8-C9 -175°; N14-C15-N16-C17 -158°,0.4
3,N5-C6-O7-C8 -17°; C6-O7-C8-C9 -49°; N14-C15-N16-C17 156°,1.6
4,N5-C6-O7-C8 167°; C6-O7-C8-C9 -54°; N14-C15-N16-C17 157°,1.7

**C#Cc1cnc(S(=O)(=O)NCOC(=O)c2nnsn2)s1**

conformer,shape,ΔE (kJ/mol)
1,N5-C6-S7-O8 -173°; C6-S7-N10-C11 -73°; S7-N10-C11-O12 72°; N10-C11-O12-C13 -174°; C11-O12-C13-O14 -4°,0.0
2,N5-C6-S7-O8 -39°; C6-S7-N10-C11 -71°; S7-N10-C11-O12 85°; N10-C11-O12-C13 -134°; C11-O12-C13-O14 -12°,4.6
3,N5-C6-S7-O8 -68°; C6-S7-N10-C11 -78°; S7-N10-C11-O12 -121°; N10-C11-O12-C13 -67°; C11-O12-C13-O14 1°,4.9
4,N5-C6-S7-O8 165°; C6-S7-N10-C11 -80°; S7-N10-C11-O12 -113°; N10-C11-O12-C13 -67°; C11-O12-C13-O14 0°,4.9